Relaxed molecules, calculated positions (bohr). Atoms in the order of the SMILES, hydrogens last

OB(O)C1COOC1:

atom x y z
O1 1.325 3.226 1.878
B2 -0.846 2.241 0.919
O3 -2.989 3.673 1.055
C4 -0.729 -0.473 -0.308
C5 1.092 -0.650 -2.592
O6 2.962 -2.469 -1.922
O7 1.604 -4.214 -0.296
C8 0.429 -2.502 1.401
H9 1.081 4.888 2.562
H10 -4.440 2.862 0.347
H11 -2.593 -1.112 -0.916
H12 0.086 -1.251 -4.287
H13 2.138 1.082 -2.965
H14 1.841 -1.708 2.676
H15 -0.965 -3.590 2.447

O=C(O)/C=C(/Oc1ccccc1)C1CC1:

atom x y z
O1 5.870 -2.068 3.411
C2 3.794 -1.267 3.943
O3 3.090 -0.945 6.386
C4 1.739 -0.520 2.262
C5 1.856 -0.637 -0.283
O6 -0.109 0.083 -1.776
C7 -2.334 0.879 -0.642
C8 -4.144 -0.899 0.016
C9 -6.422 -0.076 1.034
C10 -6.866 2.491 1.383
C11 -5.028 4.246 0.710
C12 -2.740 3.443 -0.307
C13 4.005 -1.507 -1.804
C14 3.501 -2.912 -4.242
C15 4.503 -0.279 -4.336
H16 4.527 -1.468 7.377
H17 0.049 0.159 3.173
H18 -3.756 -2.883 -0.270
H19 -7.849 -1.442 1.550
H20 -8.638 3.124 2.173
H21 -5.370 6.241 0.976
H22 -1.285 4.770 -0.842
H23 5.615 -2.081 -0.705
H24 1.550 -3.186 -4.764
H25 4.762 -4.454 -4.671
H26 6.459 0.005 -4.831
H27 3.214 1.189 -4.920

C4=C5 E: C2 and O6 on opposite sides